Conformers (calculated, isolated molecules, atoms numbered as in the SMILES, hydrogens last, machine-learned potential, ±0.4 kJ/mol)

N=C(Cc1ccc(N)cc1)OCc1ccco1

conformer: shape, energy above the lowest (kJ/mol)
1: N1-C2-C3-C4 0°; C2-C3-C4-C5 -90°; C6-C7-N8-H23 156°; N1-C2-O11-C12 -2°; C2-O11-C12-C13 -83°, 0.0
2: N1-C2-C3-C4 -2°; C2-C3-C4-C5 -91°; C6-C7-N8-H23 -157°; N1-C2-O11-C12 -3°; C2-O11-C12-C13 -83°, 0.1
3: N1-C2-C3-C4 -1°; C2-C3-C4-C5 89°; C6-C7-N8-H23 -27°; N1-C2-O11-C12 2°; C2-O11-C12-C13 178°, 1.4
4: N1-C2-C3-C4 -4°; C2-C3-C4-C5 -90°; C6-C7-N8-H23 157°; N1-C2-O11-C12 -1°; C2-O11-C12-C13 179°, 1.4
5: N1-C2-C3-C4 2°; C2-C3-C4-C5 -82°; C6-C7-N8-H23 -156°; N1-C2-O11-C12 -1°; C2-O11-C12-C13 -179°, 1.6

N=C(Cc1ccc([N+](=O)[O-])cc1)OCCF

1: N1-C2-C3-C4 0°; C2-C3-C4-C5 -88°; C6-C7-N8-O9 1°; N1-C2-O13-C14 2°; C2-O13-C14-C15 179°, 0.0
2: N1-C2-C3-C4 -114°; C2-C3-C4-C5 -82°; C6-C7-N8-O9 -179°; N1-C2-O13-C14 0°; C2-O13-C14-C15 178°, 3.0
3: N1-C2-C3-C4 -116°; C2-C3-C4-C5 88°; C6-C7-N8-O9 180°; N1-C2-O13-C14 0°; C2-O13-C14-C15 177°, 3.0
4: N1-C2-C3-C4 -112°; C2-C3-C4-C5 92°; C6-C7-N8-O9 180°; N1-C2-O13-C14 3°; C2-O13-C14-C15 -83°, 3.2

N=C(Cc1ccc([N+](=O)[O-])cc1)OCCO

1: N1-C2-C3-C4 3°; C2-C3-C4-C5 -91°; C6-C7-N8-O9 0°; N1-C2-O13-C14 7°; C2-O13-C14-C15 -74°; hydrogen bond O16-H···N1 1.91 Å, 0.0
2: N1-C2-C3-C4 -109°; C2-C3-C4-C5 -82°; C6-C7-N8-O9 -178°; N1-C2-O13-C14 10°; C2-O13-C14-C15 -75°; hydrogen bond O16-H···N1 1.91 Å, 3.8
3: N1-C2-C3-C4 -2°; C2-C3-C4-C5 -91°; C6-C7-N8-O9 -1°; N1-C2-O13-C14 -1°; C2-O13-C14-C15 -178°, 4.7
4: N1-C2-C3-C4 -113°; C2-C3-C4-C5 36°; C6-C7-N8-O9 179°; N1-C2-O13-C14 9°; C2-O13-C14-C15 -74°; hydrogen bond O16-H···N1 1.92 Å, 5.5

N=C(Cc1ccc([N+](=O)[O-])cc1)OCCl

1: N1-C2-C3-C4 -115°; C2-C3-C4-C5 59°; C6-C7-N8-O9 0°; N1-C2-O13-C14 8°; C2-O13-C14-Cl15 81°, 0.0
2: N1-C2-C3-C4 -1°; C2-C3-C4-C5 -90°; C6-C7-N8-O9 179°; N1-C2-O13-C14 0°; C2-O13-C14-Cl15 180°, 1.1
3: N1-C2-C3-C4 115°; C2-C3-C4-C5 82°; C6-C7-N8-O9 178°; N1-C2-O13-C14 -2°; C2-O13-C14-Cl15 -175°, 4.6
4: N1-C2-C3-C4 -104°; C2-C3-C4-C5 -104°; C6-C7-N8-O9 0°; N1-C2-O13-C14 8°; C2-O13-C14-Cl15 -77°, 5.3

N=C(Cc1ccccc1)OCCl

1: N1-C2-C3-C4 3°; C2-C3-C4-C5 -83°; N1-C2-O10-C11 5°; C2-O10-C11-Cl12 83°, 0.0
2: N1-C2-C3-C4 0°; C2-C3-C4-C5 -89°; N1-C2-O10-C11 0°; C2-O10-C11-Cl12 180°, 5.2

N=C(Cc1ccccc1)OCO

1: N1-C2-C3-C4 -1°; C2-C3-C4-C5 -89°; N1-C2-O10-C11 4°; C2-O10-C11-O12 -67°; O10-C11-O12-H23 71°; hydrogen bond O12-H···N1 2.13 Å, 0.0
2: N1-C2-C3-C4 103°; C2-C3-C4-C5 -96°; N1-C2-O10-C11 2°; C2-O10-C11-O12 -66°; O10-C11-O12-H23 71°; hydrogen bond O12-H···N1 2.13 Å, 8.0
3: N1-C2-C3-C4 2°; C2-C3-C4-C5 85°; N1-C2-O10-C11 0°; C2-O10-C11-O12 -177°; O10-C11-O12-H23 -68°, 19.4
4: N1-C2-C3-C4 108°; C2-C3-C4-C5 87°; N1-C2-O10-C11 -4°; C2-O10-C11-O12 -178°; O10-C11-O12-H23 68°, 24.7